# Computed reaction enthalpies from bond strengths (isolated molecules, 298.15 K, bond dissociation enthalpies in kcal/mol, from a machine-learned potential, ±0.5 kcal/mol)

OCCC1CN1C(F)(F)F + C → CC1CN1C(F)(F)F + CCO: ΔH 3.4 kcal/mol
  broken: C-C in OCCC1CN1C(F)(F)F 100.0, C-H in C 104.7
  formed: C-C in CC1CN1C(F)(F)F 99.4, C-H in CCO 101.9

OCN1CC1c1ccccc1 + O → OCO + c1ccc(C2CN2)cc1: ΔH 6.1 kcal/mol
  broken: C-N in OCN1CC1c1ccccc1 81.0, O-H in O 118.6
  formed: C-O in OCO 98.7, N-H in c1ccc(C2CN2)cc1 94.8